## Enthalpies of homolysis of CCC=NCCN, computed (gas phase, 298.15 K, ±0.019 eV)

bond: radicals formed, enthalpy of homolysis (eV)
- C-C: [CH3] + [CH2]C=NCCN, 3.422
- C-C: [CH2]C + [CH]=NCCN, 3.915
- C-N: CCC=[N] + [CH2]CN, 3.325
- C-C: [CH2]N=CCC + [CH2]N, 3.147
- C-N: [CH2]CN=CCC + [NH2], 3.783
- C-H: [CH2]CC=NCCN + [H], 4.435
- C-H: C[CH]C=NCCN + [H], 3.798
- C-H: CC[C]=NCCN + [H], 4.217
- C-H: CCC=N[CH]CN + [H], 3.827
- C-H: CCC=NC[CH]N + [H], 4.061
- N-H: CCC=NCC[NH] + [H], 4.367